**Bond strengths, calculated (gas phase, 298.15 K, from a machine-learned potential, ±2 kJ/mol)**

S=C=NCc1ccco1

bond: radicals formed; bond dissociation enthalpy (kJ/mol)
- C-H: S=C=NCc1cc[c]o1 + [H]; 503
- C-H: S=C=NCc1c[c]co1 + [H]; 503
- C-H: S=C=NCc1[c]cco1 + [H]; 503
- C-C: [CH2]N=C=S + [c]1ccco1; 422
- C-H: S=C=N[CH]c1ccco1 + [H]; 327
- C-N: [N]=C=S + [CH2]c1ccco1; 237

C#CCNCN

- C-H: [C]#CCNCN + [H]; 555
- C-C: [C]#C + [CH2]NCN; 489
- N-H: C#CCNC[NH] + [H]; 421
- N-H: C#CC[N]CN + [H]; 403
- C-H: C#CCN[CH]N + [H]; 389
- C-N: C#CCN[CH2] + [NH2]; 344
- C-H: C#C[CH]NCN + [H]; 339
- C-N: C#CC[NH] + [CH2]N; 334
- C-N: C#C[CH2] + [NH]CN; 294

COC(=N)CCN

- N-H: COC(=N)CC[NH] + [H]; 419
- C-H: [CH2]OC(=N)CCN + [H]; 414
- N-H: COC(=[N])CCN + [H]; 411
- C-O: C[O] + N=[C]CCN; 408
- C-C: CO[C]=N + [CH2]CN; 398
- C-H: COC(=N)[CH]CN + [H]; 394
- C-H: COC(=N)C[CH]N + [H]; 383
- C-N: [CH2]CC(=N)OC + [NH2]; 360
- C-O: [CH3] + N=C([O])CCN; 329
- C-C: [CH2]C(=N)OC + [CH2]N; 322

OCOCn1cnnn1

- C-H: OCOCn1[c]nnn1 + [H]; 509
- O-H: [O]COCn1cnnn1 + [H]; 443
- C-O: [OH] + [CH2]OCn1cnnn1; 417
- C-N: [CH2]OCO + C1=NN=N[N]1; 413
- C-H: O[CH]OCn1cnnn1 + [H]; 406
- C-H: OCO[CH]n1cnnn1 + [H]; 404
- C-O: [CH2]O + [O]Cn1cnnn1; 385
- C-O: [O]CO + [CH2]n1cnnn1; 346

C=CCNCS(C)(=O)=O

- C-H: [CH]=CCNCS(C)(=O)=O + [H]; 466
- C-H: C=[C]CNCS(C)(=O)=O + [H]; 455
- C-H: [CH2]S(=O)(=O)CNCC=C + [H]; 438
- N-H: C=CC[N]CS(C)(=O)=O + [H]; 403
- C-C: [CH]=C + [CH2]NCS(C)(=O)=O; 388
- C-H: C=CCN[CH]S(C)(=O)=O + [H]; 370
- C-N: C=CC[NH] + [CH2]S(C)(=O)=O; 364
- C-H: C=C[CH]NCS(C)(=O)=O + [H]; 337
- C-N: [CH2]C=C + CS(=O)(=O)C[NH]; 292
- C-S: C=CCNC[S](=O)=O + [CH3]; 279
- C-S: [CH2]NCC=C + C[S](=O)=O; 274

C#CCOP(=O)(O)OC

- C-H: [C]#CCOP(=O)(O)OC + [H]; 559
- O-P: C#CCO[P](=O)OC + [OH]; 517
- C-C: [C]#C + [CH2]OP(=O)(O)OC; 509
- O-H: C#CCOP([O])(=O)OC + [H]; 479
- O-P: C#CCO[P](=O)O + C[O]; 472
- O-P: C#CC[O] + CO[P](=O)O; 471
- C-H: C#CCOP(=O)(O)O[CH2] + [H]; 420
- C-O: C#CCOP([O])(=O)O + [CH3]; 383
- C-H: C#C[CH]OP(=O)(O)OC + [H]; 367
- C-O: C#C[CH2] + COP([O])(=O)O; 324